Conformers (computed, gas phase, atoms numbered as in the SMILES, hydrogens last, ±0.1 kcal/mol)

CN(CCO)[C@H]1OCC[C@](C)(CN)[C@]1(P(C)C)S(N)(=O)=O:

conformer: shape | ΔE (kcal/mol)
1: C1-N2-C3-C4 56°; N2-C3-C4-O5 59°; C3-C4-O5-H29 -61°; C1-N2-C6-O7 -31°; C9-C10-C12-N13 50°; N2 on C6 equatorial; C11 on C10 equatorial; C12 on C10 axial; P15 on C14 axial; S18 on C14 equatorial; hydrogen bond O5-H···O7 1.96 Å; hydrogen bond N19-H···N2 2.14 Å | 0.00
2: C1-N2-C3-C4 -81°; N2-C3-C4-O5 -56°; C3-C4-O5-H29 62°; C1-N2-C6-O7 -31°; C9-C10-C12-N13 54°; N2 on C6 equatorial; C11 on C10 equatorial; C12 on C10 axial; P15 on C14 axial; S18 on C14 equatorial; hydrogen bond O5-H···O20 2.11 Å; hydrogen bond N19-H···O5 1.95 Å | 1.39

CN(CCO)[C@H]1OCC[C@@](C)(CN)[C@]1(P(C)C)S(N)(=O)=O:

1: C1-N2-C3-C4 -48°; N2-C3-C4-O5 -179°; C3-C4-O5-H29 -68°; C1-N2-C6-O7 103°; C9-C10-C12-N13 -65°; N2 on C6 equatorial; C11 on C10 axial; C12 on C10 equatorial; P15 on C14 axial; S18 on C14 equatorial; hydrogen bond N19-H···N2 2.13 Å | 0.00
2: C1-N2-C3-C4 57°; N2-C3-C4-O5 58°; C3-C4-O5-H29 -60°; C1-N2-C6-O7 -30°; C9-C10-C12-N13 32°; hydrogen bond O5-H···O7 2.00 Å; hydrogen bond N13-H···O7 2.12 Å | 3.01
3: C1-N2-C3-C4 -70°; N2-C3-C4-O5 73°; C3-C4-O5-H29 65°; C1-N2-C6-O7 -15°; C9-C10-C12-N13 -62°; N2 on C6 equatorial; C11 on C10 axial; C12 on C10 equatorial; P15 on C14 axial; S18 on C14 equatorial; hydrogen bond N19-H···N2 2.14 Å | 3.50
4: C1-N2-C3-C4 72°; N2-C3-C4-O5 53°; C3-C4-O5-H29 -37°; C1-N2-C6-O7 93°; C9-C10-C12-N13 -163°; N2 on C6 equatorial; C11 on C10 axial; C12 on C10 equatorial; P15 on C14 axial; S18 on C14 equatorial; hydrogen bond O5-H···O20 2.03 Å; hydrogen bond N19-H···N13 1.83 Å | 4.12
5: C1-N2-C3-C4 -84°; N2-C3-C4-O5 176°; C3-C4-O5-H29 174°; C1-N2-C6-O7 -30°; C9-C10-C12-N13 -154° | 6.19

CN(CCO)[C@H]1OCC[C@@](C)(CN)[C@@]1(P(C)C)S(N)(=O)=O:

1: C1-N2-C3-C4 55°; N2-C3-C4-O5 61°; C3-C4-O5-H29 -56°; C1-N2-C6-O7 -42°; C9-C10-C12-N13 -159°; hydrogen bond O5-H···O7 1.90 Å; hydrogen bond N19-H···N13 1.96 Å | 0.00
2: C1-N2-C3-C4 -84°; N2-C3-C4-O5 -70°; C3-C4-O5-H29 51°; C1-N2-C6-O7 -20°; C9-C10-C12-N13 73°; hydrogen bond O5-H···O21 1.92 Å; hydrogen bond N13-H···O7 2.10 Å; hydrogen bond N19-H···N13 1.97 Å | 0.33
3: C1-N2-C3-C4 93°; N2-C3-C4-O5 -57°; C3-C4-O5-H29 78°; C1-N2-C6-O7 95°; C9-C10-C12-N13 -61°; N2 on C6 equatorial; C11 on C10 axial; C12 on C10 equatorial; P15 on C14 equatorial; S18 on C14 axial | 1.77
4: C1-N2-C3-C4 -41°; N2-C3-C4-O5 -54°; C3-C4-O5-H29 -21°; C1-N2-C6-O7 117°; C9-C10-C12-N13 -51°; hydrogen bond O5-H···O7 1.86 Å; hydrogen bond N19-H···N2 2.10 Å | 2.06
5: C1-N2-C3-C4 -51°; N2-C3-C4-O5 -55°; C3-C4-O5-H29 174°; C1-N2-C6-O7 150°; C9-C10-C12-N13 -169°; hydrogen bond N19-H···N13 1.92 Å; hydrogen bond N19-H···N2 2.12 Å | 5.14

O=C(/C=C/[C@H](O)c1ccc(Cl)cc1)B(O)O:

1: O1-C2-C3-C4 178°; C3-C4-C5-O6 -122°; C4-C5-O6-H20 56°; C4-C5-C7-C8 -73°; O1-C2-B14-O15 -1°; hydrogen bond O15-H···O1 2.16 Å | 0.00
2: O1-C2-C3-C4 -179°; C3-C4-C5-O6 8°; C4-C5-O6-H20 58°; C4-C5-C7-C8 -99°; O1-C2-B14-O15 1°; hydrogen bond O15-H···O1 2.15 Å | 0.33
3: O1-C2-C3-C4 -3°; C3-C4-C5-O6 1°; C4-C5-O6-H20 -81°; C4-C5-C7-C8 -150°; O1-C2-B14-O15 -179°; hydrogen bond O16-H···O1 2.26 Å | 1.41
4: O1-C2-C3-C4 -2°; C3-C4-C5-O6 119°; C4-C5-O6-H20 -44°; C4-C5-C7-C8 108°; O1-C2-B14-O15 0°; hydrogen bond O15-H···O1 2.28 Å | 2.47
5: O1-C2-C3-C4 4°; C3-C4-C5-O6 -125°; C4-C5-O6-H20 -83°; C4-C5-C7-C8 34°; O1-C2-B14-O15 0°; hydrogen bond O15-H···O1 2.27 Å | 3.17

O=C(/C=C\[C@H](O)c1ccc(Cl)cc1)B(O)O:

1: O1-C2-C3-C4 22°; C3-C4-C5-O6 -74°; C4-C5-O6-H20 71°; C4-C5-C7-C8 119°; O1-C2-B14-O15 178°; hydrogen bond O6-H···O1 2.00 Å; hydrogen bond O16-H···O1 2.28 Å | 0.00
2: O1-C2-C3-C4 -14°; C3-C4-C5-O6 -144°; C4-C5-O6-H20 -177°; C4-C5-C7-C8 78°; O1-C2-B14-O15 -178°; hydrogen bond O16-H···O1 2.25 Å | 0.65
3: O1-C2-C3-C4 24°; C3-C4-C5-O6 -75°; C4-C5-O6-H20 71°; C4-C5-C7-C8 117°; O1-C2-B14-O15 -178°; hydrogen bond O6-H···O1 1.99 Å; hydrogen bond O16-H···O1 2.24 Å | 3.57

C=CCCOC(=N)Cc1ccncc1:

1: C1-C2-C3-C4 118°; C2-C3-C4-O5 63°; C3-C4-O5-C6 -179°; C4-O5-C6-N7 -1°; O5-C6-C8-C9 -179° | 0.00
2: C1-C2-C3-C4 119°; C2-C3-C4-O5 -56°; C3-C4-O5-C6 -77°; C4-O5-C6-N7 -6°; O5-C6-C8-C9 -67° | 0.00
3: C1-C2-C3-C4 117°; C2-C3-C4-O5 176°; C3-C4-O5-C6 -179°; C4-O5-C6-N7 0°; O5-C6-C8-C9 179° | 0.09
4: C1-C2-C3-C4 -118°; C2-C3-C4-O5 -176°; C3-C4-O5-C6 180°; C4-O5-C6-N7 0°; O5-C6-C8-C9 179° | 0.09
5: C1-C2-C3-C4 1°; C2-C3-C4-O5 -70°; C3-C4-O5-C6 178°; C4-O5-C6-N7 0°; O5-C6-C8-C9 179° | 0.62